Reaction thermochemistry (computed, isolated molecules, 298.15 K, ±0.03 eV)

| reaction | reaction enthalpy (eV) | Gibbs energy of reaction (eV) |
| --- | --- | --- |
| O=CCC(=O)C=CCO + CN (methylamine) = CN=CCC(=O)C=CCO + O (water) | -0.246 | -0.192 |
| O=CCC(=O)C=CCO + CO (methanol) = COC(O)CC(=O)C=CCO | -0.606 | -0.024 |
| O=CCC(=O)C=CCO + O (water) = O=CCC(O)(O)C=CCO | -0.272 | 0.317 |
| O=CCC(=O)C=CCO + C#N (hydrogen cyanide) = N#CC(O)(C=CCO)CC=O | -0.358 | 0.148 |
| O=CCC(=O)C=CCS + Br (hydrogen bromide) = O=CCC(=O)CC(Br)CS | -0.691 | -0.182 |
| O=CCC(=O)C=CCS + Cl (hydrogen chloride) = O=CCC(=O)CC(Cl)CS | -0.572 | -0.087 |
| O=CCC(=O)C=CCS + [H][H] (hydrogen) = O=CCC(O)C=CCS | -0.633 | -0.237 |
| O=CCC(=O)C=CCS + Br (hydrogen bromide) = O=CCC(=O)C(Br)CCS | -0.607 | -0.132 |